## Conformers, computed (gas phase, atoms numbered as in the SMILES, hydrogens last, from a machine-learned potential, ±0.1 kcal/mol)

### C=CC/N=C\CCN

| conformer | shape | energy above the lowest (kcal/mol) |
| --- | --- | --- |
| 1 | C1-C2-C3-N4 0°; C2-C3-N4-C5 173°; N4-C5-C6-C7 -106°; C5-C6-C7-N8 65°; C6-C7-N8-H19 -67° | 0.00 |
| 2 | C1-C2-C3-N4 -7°; C2-C3-N4-C5 87°; N4-C5-C6-C7 109°; C5-C6-C7-N8 -64°; C6-C7-N8-H19 56° | 0.18 |
| 3 | C1-C2-C3-N4 2°; C2-C3-N4-C5 -101°; N4-C5-C6-C7 127°; C5-C6-C7-N8 -64°; C6-C7-N8-H19 61° | 0.23 |
| 4 | C1-C2-C3-N4 7°; C2-C3-N4-C5 -93°; N4-C5-C6-C7 -97°; C5-C6-C7-N8 -176°; C6-C7-N8-H19 -66° | 0.69 |
| 5 | C1-C2-C3-N4 129°; C2-C3-N4-C5 -84°; N4-C5-C6-C7 110°; C5-C6-C7-N8 176°; C6-C7-N8-H19 -177° | 0.78 |

### C=CC/N=C\CCc1ccccc1

| conformer | shape | energy above the lowest (kcal/mol) |
| --- | --- | --- |
| 1 | C1-C2-C3-N4 -8°; C2-C3-N4-C5 91°; N4-C5-C6-C7 -143°; C5-C6-C7-C8 65°; C6-C7-C8-C9 -98° | 0.00 |
| 2 | C1-C2-C3-N4 -130°; C2-C3-N4-C5 92°; N4-C5-C6-C7 103°; C5-C6-C7-C8 -71°; C6-C7-C8-C9 -85° | 0.27 |
| 3 | C1-C2-C3-N4 -128°; C2-C3-N4-C5 84°; N4-C5-C6-C7 -111°; C5-C6-C7-C8 -179°; C6-C7-C8-C9 -94° | 0.76 |

### C=CC/N=C/COC

| conformer | shape | energy above the lowest (kcal/mol) |
| --- | --- | --- |
| 1 | C1-C2-C3-N4 5°; C2-C3-N4-C5 -117°; N4-C5-C6-O7 -128°; C5-C6-O7-C8 71° | 0.00 |
| 2 | C1-C2-C3-N4 126°; C2-C3-N4-C5 -121°; N4-C5-C6-O7 137°; C5-C6-O7-C8 177° | 0.20 |
| 3 | C1-C2-C3-N4 3°; C2-C3-N4-C5 -118°; N4-C5-C6-O7 131°; C5-C6-O7-C8 -72° | 0.26 |
| 4 | C1-C2-C3-N4 -4°; C2-C3-N4-C5 117°; N4-C5-C6-O7 -145°; C5-C6-O7-C8 -179° | 0.29 |
| 5 | C1-C2-C3-N4 -5°; C2-C3-N4-C5 120°; N4-C5-C6-O7 139°; C5-C6-O7-C8 177° | 0.30 |

### C=CC/N=C\COC

| conformer | shape | energy above the lowest (kcal/mol) |
| --- | --- | --- |
| 1 | C1-C2-C3-N4 7°; C2-C3-N4-C5 -95°; N4-C5-C6-O7 173°; C5-C6-O7-C8 -180° | 0.00 |
| 2 | C1-C2-C3-N4 -127°; C2-C3-N4-C5 96°; N4-C5-C6-O7 -167°; C5-C6-O7-C8 75° | 0.66 |
| 3 | C1-C2-C3-N4 -3°; C2-C3-N4-C5 80°; N4-C5-C6-O7 144°; C5-C6-O7-C8 -73° | 0.79 |
| 4 | C1-C2-C3-N4 -123°; C2-C3-N4-C5 113°; N4-C5-C6-O7 -54°; C5-C6-O7-C8 -64° | 1.04 |
| 5 | C1-C2-C3-N4 2°; C2-C3-N4-C5 -154°; N4-C5-C6-O7 170°; C5-C6-O7-C8 -75° | 1.12 |